Calculated conformers (gas phase, atoms numbered as in the SMILES, hydrogens last, machine-learned potential, ±0.1 kcal/mol)

C=C[C@@H]([SiH3])OC(=O)CS:

conformer  shape                                                                                       energy above the lowest (kcal/mol)
1          C1-C2-C3-Si4 -112°; C2-C3-O5-C6 150°; C3-O5-C6-O7 -4°; O5-C6-C8-S9 -93°; C6-C8-S9-H19 -62°  0.00
2          C1-C2-C3-Si4 -108°; C2-C3-O5-C6 93°; C3-O5-C6-O7 0°; O5-C6-C8-S9 -95°; C6-C8-S9-H19 -62°    0.06
3          C1-C2-C3-Si4 -113°; C2-C3-O5-C6 151°; C3-O5-C6-O7 -4°; O5-C6-C8-S9 -74°; C6-C8-S9-H19 67°   0.25
4          C1-C2-C3-Si4 105°; C2-C3-O5-C6 157°; C3-O5-C6-O7 -3°; O5-C6-C8-S9 -74°; C6-C8-S9-H19 68°    0.53
5          C1-C2-C3-Si4 104°; C2-C3-O5-C6 152°; C3-O5-C6-O7 1°; O5-C6-C8-S9 -148°; C6-C8-S9-H19 -45°   0.70

C=C[C@@H]([SiH3])OC(C)=O:

conformer  shape                                                    energy above the lowest (kcal/mol)
1          C1-C2-C3-Si4 107°; C2-C3-O5-C6 -82°; C3-O5-C6-C7 179°    0.00
2          C1-C2-C3-Si4 -112°; C2-C3-O5-C6 149°; C3-O5-C6-C7 -179°  0.70
3          C1-C2-C3-Si4 104°; C2-C3-O5-C6 155°; C3-O5-C6-C7 -178°   0.98
4          C1-C2-C3-Si4 8°; C2-C3-O5-C6 -89°; C3-O5-C6-C7 176°      1.70
5          C1-C2-C3-Si4 15°; C2-C3-O5-C6 141°; C3-O5-C6-C7 -180°    2.13